Electron affinities of radicals, computed (gas phase, 298.15 K, machine-learned potential, ±1.9 kJ/mol)

radical	anion	electron affinity (kJ/mol)
N#C[C](N)Cc1ccc(F)cc1	N#C[C-](N)Cc1ccc(F)cc1	114.1
N#CC([NH])Cc1ccc(F)cc1	N#CC([NH-])Cc1ccc(F)cc1	187.1
N#C[CH]C(N)C#N	N#C[CH-]C(N)C#N	225.9
N#CC[C](N)C#N	N#CC[C-](N)C#N	149.5
N#CCC([NH])C#N	N#CCC([NH-])C#N	220.4
N#C[CH]C(N)C1CO1	N#C[CH-]C(N)C1CO1	179.1
N#CCC([NH])C1CO1	N#CCC([NH-])C1CO1	163.8
N#C[CH]C(N)CC=O	N#C[CH-]C(N)CC=O	182.1
N#CCC([NH])CC=O	N#CCC([NH-])CC=O	179.0
N#CCC(N)[CH]C=O	N#CCC(N)[CH-]C=O	238.2
N#C[CH]C(N)CCF	N#C[CH-]C(N)CCF	172.9
N#CCC([NH])CCF	N#CCC([NH-])CCF	164.1
N#C[CH]C(N)CO	N#C[CH-]C(N)CO	183.4
N#CCC([NH])CO	N#CCC([NH-])CO	190.3
N#CCC(N)C[O]	N#CCC(N)C[O-]	248.7
N#C[CH]C(N)Cc1ccco1	N#C[CH-]C(N)Cc1ccco1	171.1
N#CCC([NH])Cc1ccco1	N#CCC([NH-])Cc1ccco1	153.8
N#C[CH]C(N)c1cccs1	N#C[CH-]C(N)c1cccs1	176.6
N#CCC([NH])c1cccs1	N#CCC([NH-])c1cccs1	177.2